## Isomers of C4H7O2P, computed (gas phase, 298.15 K, machine-learned potential, ±0.17 kcal/mol)

isomer: relative enthalpy (kcal/mol)
- CC(=O)O/C=C\P: 0.0
- CC(=O)O/C=C/P: 0.6